# Tautomers (computed, isolated molecules, 298.15 K, ±0.6 kcal/mol)

| tautomer A | tautomer B | ΔH (A to B) (kcal/mol) | ΔG (A to B) (kcal/mol) |
| --- | --- | --- | --- |
| CS(=O)(=O)COC(=O)CS(C)(=O)=O | CS(=O)(=O)C=C(O)OCS(C)(=O)=O | 17.8 | 17.8 |